Distorted molecules, calculated forces (hartree/bohr, ±0.00018) and positions (bohr). Atoms in the order of the SMILES, hydrogens last

C=CCC[C@@H](O)CC=O

Energy above the relaxed shape: 0.0106 hartree

{"atoms": ["C", "C", "C", "C", "C", "O", "C", "C", "O", "H", "H", "H", "H", "H", "H", "H", "H", "H", "H", "H", "H"],
 "forces": [[-0.0006, 0.0154, 0.0074], [-0.0004, 0.017, 0.0023], [0.0198, -0.0081, -0.0022], [-0.0332, 0.0536, -0.0048], [0.0108, -0.0232, 0.0311], [-0.0098, 0.0146, -0.0059], [0.0269, -0.0043, -0.0161], [-0.0407, -0.0308, -0.0445], [0.0288, 0.016, 0.0536], [0.0027, 0.0014, -0.0008], [-0.0108, -0.0215, -0.0022], [0.0041, -0.0095, -0.0087], [0.0018, -0.0017, -0.0025], [-0.0024, -0.0044, 0.009], [0.0034, -0.0088, 0.0154], [0.0126, -0.0161, -0.0172], [-0.0013, -0.0066, -0.0031], [0.0009, -0.005, -0.0008], [-0.0039, 0.0074, 0.0054], [-0.013, 0.0062, -0.006], [0.0045, 0.0083, -0.0093]],
 "positions": [[-5.935, -3.716, 0.831], [-3.898, -3.243, -0.54], [-2.372, -0.873, -0.338], [0.402, -1.569, 0.505], [1.956, 0.857, 0.89], [4.327, -0.055, 1.958], [2.437, 2.377, -1.422], [4.153, 4.664, -0.999], [5.093, 5.167, 0.943], [-6.663, -2.391, 2.212], [-6.993, -5.373, 0.581], [-3.274, -4.594, -1.896], [-3.228, 0.416, 1.038], [-2.284, 0.091, -2.196], [0.271, -2.564, 2.243], [1.265, -2.701, -0.884], [1.062, 2.1, 2.309], [5.192, 1.46, 2.501], [3.383, 1.159, -2.854], [0.73, 3.032, -2.284], [4.382, 5.838, -2.666]]}

C[C@@H](CF)N[N+](=O)[O-]

Energy above the relaxed shape: 0.0528 hartree

{"atoms": ["C", "C", "C", "F", "N", "N", "O", "O", "H", "H", "H", "H", "H", "H", "H"],
 "forces": [[0.0104, 0.0794, 0.0288], [0.0286, -0.0136, 0.0657], [0.0346, 0.1069, -0.0742], [-0.0767, -0.0616, -0.001], [-0.0208, -0.0135, -0.0275], [-0.1272, -0.0801, -0.1035], [0.0067, 0.0054, 0.0105], [0.1254, 0.0745, 0.0965], [0.0073, -0.0433, -0.0254], [-0.0046, -0.007, -0.0028], [-0.0251, -0.0159, -0.0075], [-0.0091, -0.0033, -0.0122], [-0.0045, -0.0015, 0.0199], [0.0379, -0.0286, 0.0312], [0.0171, 0.0021, 0.0014]],
 "positions": [[-1.866, 2.236, -1.532], [0.166, 0.949, -0.114], [-0.789, -0.055, 2.663], [-2.701, -1.429, 2.152], [0.978, -1.22, -1.49], [3.095, -2.575, -0.736], [3.142, -4.748, -1.615], [4.543, -1.535, 0.396], [-2.423, 4.089, -0.342], [-1.133, 3.016, -3.291], [-3.471, 1.106, -1.744], [1.817, 2.149, 0.359], [-1.292, 1.735, 3.507], [0.695, -0.98, 3.46], [-0.49, -2.408, -1.941]]}

CC(C)(C)COC(=O)/C=C\C(F)(F)F

Energy above the relaxed shape: 0.0673 hartree

{"atoms": ["C", "C", "C", "C", "C", "O", "C", "O", "C", "C", "C", "F", "F", "F", "H", "H", "H", "H", "H", "H", "H", "H", "H", "H", "H", "H", "H"],
 "forces": [[0.0468, 0.0349, 0.0059], [-0.0999, -0.0258, 0.0654], [0.0603, -0.1061, -0.0143], [0.0268, -0.0066, -0.0079], [0.0302, -0.0287, -0.0119], [0.0154, -0.0068, -0.0354], [-0.0381, 0.0441, 0.0459], [0.0178, -0.0063, -0.024], [0.0535, -0.0739, -0.0318], [-0.0761, 0.0308, 0.0699], [0.0406, 0.007, 0.0222], [-0.0085, -0.0218, -0.0105], [-0.0089, 0.0128, -0.0263], [-0.0086, -0.0024, -0.0004], [0.0038, -0.0204, -0.0113], [-0.0094, 0.0085, -0.0171], [-0.0191, -0.0113, -0.0068], [-0.0127, 0.0841, 0.0371], [0.0179, 0.0148, -0.0049], [-0.0297, 0.0233, -0.0325], [0.013, 0.0084, 0.0064], [-0.0087, 0.0006, -0.0003], [-0.0086, 0.0005, -0.0003], [0.0112, 0.0064, 0.0113], [-0.0244, 0.0135, -0.0012], [-0.0209, 0.0301, 0.009], [0.0362, -0.0096, -0.0363]],
 "positions": [[-2.874, 0.495, 5.146], [-1.086, 1.016, 2.578], [1.251, 2.186, 3.456], [-2.811, 2.662, 0.882], [-0.896, -1.618, 1.621], [0.741, -1.479, -0.542], [1.281, -3.702, -1.775], [0.403, -5.641, -0.949], [2.917, -3.214, -3.959], [3.206, -1.475, -5.761], [1.474, 0.866, -5.723], [2.295, 2.703, -4.044], [1.682, 1.92, -7.95], [-0.907, 0.406, -5.215], [-3.286, 2.389, 6.056], [-1.821, -0.642, 6.604], [-4.608, -0.379, 4.693], [1.024, 3.786, 4.37], [2.379, 2.271, 1.777], [2.429, 0.874, 4.891], [-4.634, 1.726, 0.422], [-3.019, 4.484, 1.805], [-1.738, 3.007, -0.864], [-2.71, -2.467, 0.978], [0.219, -2.934, 2.879], [4.156, -4.989, -4.322], [4.301, -1.532, -7.336]]}

OB(O)/N=C/C=C\c1ccc(C(F)(F)F)cc1

Energy above the relaxed shape: 0.0191 hartree

{"atoms": ["O", "B", "O", "N", "C", "C", "C", "C", "C", "C", "C", "C", "F", "F", "F", "C", "C", "H", "H", "H", "H", "H", "H", "H", "H", "H"],
 "forces": [[0.007, 0.005, -0.013], [0.0116, 0.0135, -0.0229], [-0.0111, 0.0028, -0.0006], [0.0311, 0.0161, -0.0146], [-0.0568, -0.0309, 0.0332], [0.0076, -0.0063, 0.0073], [0.0072, 0.0285, -0.0272], [-0.0103, -0.0682, 0.0336], [0.0181, 0.0376, -0.0176], [-0.0151, -0.0178, 0.0084], [-0.0149, -0.0229, 0.0125], [0.0367, -0.0001, -0.0284], [-0.0102, 0.0016, -0.0045], [-0.0162, 0.0049, 0.0192], [0.0064, 0.007, 0.0078], [0.0082, -0.0196, 0.0086], [0.0117, 0.027, -0.01], [-0.0048, -0.0139, 0.0248], [0.0059, -0.0044, 0.0052], [0.0133, 0.0023, 0.0043], [-0.0165, 0.0078, -0.0142], [-0.0041, -0.0052, 0.0046], [-0.0095, -0.0101, 0.0026], [0.0031, 0.0181, -0.0093], [0.004, 0.0109, -0.0019], [-0.0024, 0.0163, -0.0082]],
 "positions": [[-5.399, -2.893, 4.046], [-7.297, -1.573, 2.957], [-9.613, -1.424, 4.02], [-6.819, -0.29, 0.525], [-4.493, 0.409, -0.087], [-3.925, 1.615, -2.421], [-1.59, 2.025, -3.27], [0.817, 1.338, -2.201], [1.112, -1.14, -1.051], [3.454, -1.807, -0.076], [5.466, -0.103, -0.133], [7.877, -0.959, 1.008], [7.797, -2.762, 2.749], [9.465, -1.861, -0.903], [9.096, 0.991, 1.999], [5.179, 2.259, -1.2], [2.867, 2.872, -2.203], [-5.983, -3.646, 5.533], [-10.75, -0.475, 2.947], [-3.031, -0.016, 1.253], [-5.508, 2.217, -3.456], [-1.394, 3.172, -4.989], [-0.413, -2.436, -1.148], [3.632, -3.696, 0.831], [6.778, 3.483, -1.231], [2.684, 4.69, -3.02]]}

CC(C)(C)C(=O)CC(=O)CCl

Energy above the relaxed shape: 0.2265 hartree

{"atoms": ["C", "C", "C", "C", "C", "O", "C", "C", "O", "C", "Cl", "H", "H", "H", "H", "H", "H", "H", "H", "H", "H", "H", "H", "H"],
 "forces": [[-0.0399, 0.0473, -0.0757], [-0.0441, 0.037, 0.116], [-0.1095, -0.3408, 0.067], [-0.0733, -0.0071, -0.1025], [0.028, -0.0151, -0.0296], [0.0075, 0.0004, 0.032], [0.0348, 0.2347, -0.073], [-0.1676, -0.18, 0.0922], [0.1351, 0.0199, -0.0419], [-0.1105, -0.0507, -0.055], [0.0312, -0.0006, -0.0201], [0.0286, 0.0037, 0.0211], [-0.007, -0.015, 0.0025], [0.0291, -0.0397, 0.018], [-0.0284, 0.0538, -0.0045], [0.1856, 0.236, -0.1051], [-0.032, 0.0128, 0.0331], [0.0191, 0.0296, 0.0308], [0.0378, -0.0238, 0.0024], [0.0053, -0.0023, 0.0049], [-0.0033, -0.0159, 0.0122], [0.0112, -0.0427, 0.0069], [0.0403, 0.0108, 0.0784], [0.0221, 0.0478, -0.01]],
 "positions": [[3.104, 1.107, -1.78], [1.201, 2.059, -0.026], [2.479, 3.454, 2.389], [-0.576, 4.155, -0.676], [-0.495, -0.201, 1.055], [0.073, -1.323, 2.922], [-2.55, -1.435, -0.628], [-3.306, -3.695, -0.054], [-5.788, -4.164, 0.688], [-1.333, -5.822, 0.235], [0.936, -5.678, -2.004], [1.973, 0.348, -3.485], [4.245, 2.753, -2.461], [4.259, -0.167, -0.909], [3.811, 1.664, 3.107], [3.437, 4.622, 1.836], [1.199, 3.863, 3.772], [-1.725, 3.23, -2.47], [-2.282, 4.935, 0.435], [0.308, 5.8, -1.562], [-1.758, -1.129, -2.578], [-4.001, 0.254, -0.728], [-0.773, -5.882, 2.017], [-2.442, -7.82, 0.181]]}

C=CC/C=C/C=C\[SiH3]

Energy above the relaxed shape: 0.0407 hartree

{"atoms": ["C", "C", "C", "C", "C", "C", "C", "Si", "H", "H", "H", "H", "H", "H", "H", "H", "H", "H", "H", "H"],
 "forces": [[-0.0367, 0.0579, -0.0179], [-0.0087, -0.0425, 0.0461], [0.0681, 0.0504, 0.0615], [0.0018, 0.021, -0.0829], [0.0437, 0.0156, 0.0728], [-0.0529, -0.0474, 0.0233], [0.0085, 0.022, 0.0134], [0.0193, 0.0094, -0.038], [0.0218, -0.0321, -0.0245], [0.0089, -0.0081, 0.0051], [0.0066, 0.0016, -0.0075], [-0.0006, -0.0054, -0.0081], [-0.043, -0.0203, -0.0416], [-0.0228, -0.0124, -0.0058], [-0.0223, -0.0108, -0.0139], [0.0253, 0.0174, 0.0085], [0.0014, -0.0036, -0.0165], [-0.004, -0.0016, 0.0029], [-0.0076, -0.0109, 0.0198], [-0.0068, -0.0001, 0.0034]],
 "positions": [[-0.333, -3.4, 7.029], [-0.556, -2.986, 4.475], [-1.869, -0.879, 3.202], [0.193, 0.623, 1.896], [0.11, 0.977, -0.793], [2.125, 2.388, -2.232], [2.208, 2.485, -4.754], [-0.319, 1.457, -6.894], [-1.212, -1.894, 8.392], [0.362, -5.126, 7.778], [-0.006, -4.58, 3.326], [-2.644, 0.345, 4.722], [-3.285, -1.359, 2.019], [1.855, 1.461, 2.922], [-1.382, 0.149, -1.792], [3.515, 3.011, -0.971], [3.795, 3.65, -5.307], [-2.871, 1.846, -5.927], [0.086, 3.016, -9.359], [0.218, -1.178, -7.687]]}

C[C@@H](CCC(=O)O)OC(=O)CO

Energy above the relaxed shape: 0.2924 hartree

{"atoms": ["C", "C", "C", "C", "C", "O", "O", "O", "C", "O", "C", "O", "H", "H", "H", "H", "H", "H", "H", "H", "H", "H", "H", "H"],
 "forces": [[-0.0666, -0.0264, 0.013], [0.0648, 0.0743, 0.042], [-0.0618, -0.1365, -0.0421], [0.1772, -0.0074, -0.103], [-0.1501, -0.2145, -0.0825], [0.0544, 0.0863, 0.039], [0.2393, 0.6149, -0.0207], [-0.0149, 0.0538, -0.072], [-0.0026, 0.0018, 0.0951], [0.006, -0.028, -0.0352], [0.0977, -0.027, -0.0008], [-0.0523, 0.1898, 0.0373], [0.0032, 0.0024, 0.0064], [0.0199, 0.0065, -0.0042], [-0.0051, -0.0065, -0.0085], [-0.0212, -0.0558, -0.0291], [0.008, 0.0434, -0.0047], [0.0429, 0.0772, 0.0475], [-0.011, 0.0254, -0.0102], [-0.0735, 0.0487, 0.1351], [-0.2087, -0.5602, 0.0386], [-0.0542, 0.0245, 0.004], [-0.0348, -0.0299, -0.03], [0.0434, -0.157, -0.0151]],
 "positions": [[4.32, -1.49, 1.504], [1.286, -1.005, 1.067], [-0.158, -0.195, 3.51], [-3.206, 0.28, 3.008], [-3.954, -1.985, 2.068], [-3.509, -4.351, 1.87], [-6.522, -1.929, 0.902], [1.27, 1.292, -0.294], [1.476, 1.189, -3.056], [1.985, -0.787, -3.923], [1.1, 3.662, -4.413], [1.606, 3.082, -7.006], [5.127, -1.831, -0.359], [4.174, -3.255, 2.621], [5.164, 0.054, 2.608], [0.334, -2.272, 0.009], [-0.166, -2.071, 4.672], [0.699, 1.326, 4.101], [-3.265, 1.533, 1.458], [-3.872, 0.788, 4.554], [-7.024, -3.19, 0.997], [-0.714, 4.207, -4.122], [2.571, 5.106, -3.433], [2.041, 1.569, -7.323]]}

C=C[C@@H](CN)C[C@@H](C=C)[N+](=O)[O-]

Energy above the relaxed shape: 0.0112 hartree

{"atoms": ["C", "C", "C", "C", "N", "C", "C", "C", "C", "N", "O", "O", "H", "H", "H", "H", "H", "H", "H", "H", "H", "H", "H", "H", "H", "H"],
 "forces": [[0.0284, 0.0093, -0.019], [0.0114, -0.0215, 0.0047], [-0.0169, 0.022, -0.0115], [0.0004, 0.0151, 0.0166], [0.0319, -0.0046, 0.011], [-0.0162, 0.0074, -0.0171], [0.0078, 0.0189, 0.0065], [-0.0206, -0.0538, 0.034], [-0.0131, 0.0375, -0.0132], [0.0348, -0.0171, -0.0208], [-0.012, -0.0051, 0.0013], [-0.0261, 0.0147, 0.0174], [-0.0192, -0.0065, 0.0099], [-0.0101, 0.0086, 0.0028], [-0.0068, 0.0065, 0.0006], [0.0072, -0.0043, 0.0041], [0.0024, -0.0022, -0.0043], [-0.0009, -0.0062, -0.0081], [-0.0281, -0.0058, -0.0025], [-0.0021, -0.001, -0.0033], [0.0141, -0.0162, 0.0029], [-0.0002, 0.0001, 0.0011], [0.0011, -0.0014, 0.0026], [0.0135, 0.0083, -0.0084], [0.0176, 0.0012, -0.0083], [0.0018, -0.0038, 0.0012]],
 "positions": [[-3.16, -3.769, 0.587], [-2.739, -1.505, -0.495], [-0.225, -0.759, -1.598], [-0.447, -0.436, -4.52], [-2.381, 1.463, -5.226], [0.673, 1.762, -0.422], [1.009, 1.54, 2.388], [3.164, -0.093, 3.092], [2.799, -2.239, 4.515], [1.581, 4.22, 3.38], [3.677, 5.095, 2.831], [0.016, 5.274, 4.606], [-4.966, -4.276, 1.237], [-1.637, -5.19, 0.629], [-4.231, -0.14, -0.613], [1.111, -2.266, -1.285], [1.372, 0.26, -5.166], [-0.802, -2.301, -5.267], [-4.02, 0.621, -4.999], [-2.171, 1.965, -7.047], [-0.772, 3.272, -0.85], [2.449, 2.347, -1.293], [-0.746, 1.012, 3.307], [4.994, 0.281, 2.38], [0.905, -2.651, 5.327], [4.36, -3.459, 4.951]]}